Geometry (computed, isolated molecules, Å, at the energy minimum)

CC[C@@H]1Cc2nnoc2[C@@H](Cl)[C@H]1COc1cc(O)nnn1, C12H14ClN5O3:

35
C12H14ClN5O3
N 4.8214 -2.2424 1.6588
C 4.6102 -1.1590 2.4192
N -3.9071 2.9886 1.5392
C -2.5691 1.2051 -1.2873
H 6.1748 -1.6172 3.3101
C -0.4464 0.5275 -0.0938
N 2.9053 -1.7965 0.4724
C 3.5286 -0.3262 2.2521
Cl -1.4248 -0.7191 2.1791
H -2.7147 -1.5958 -2.9591
H -2.6859 -0.0016 -3.7108
H -2.0766 -0.7662 -0.5973
C -2.0641 -0.8383 -3.3975
C 2.6852 -0.7171 1.2260
H -2.1472 1.9522 -1.9671
C -1.0030 0.8037 1.3137
H -0.3736 0.3802 -2.8444
H -3.4742 0.8217 -1.7556
O -2.7795 2.3236 2.1501
H 0.3803 -1.4548 0.2053
H 1.2463 -0.4823 -0.9884
H -1.6126 -1.2641 -4.2916
C -2.8989 1.8246 0.0194
H -0.2550 1.2850 1.9354
N 3.9725 -2.5392 0.7062
H -0.3263 -1.2621 -2.2339
C -2.2130 1.6340 1.1651
N -3.9366 2.6783 0.3247
C 0.7122 -0.4477 -0.0431
H 3.3500 0.5437 2.8628
O 5.5146 -0.9153 3.3698
O 1.6051 0.0255 0.9798
H -0.0580 1.4924 -0.4429
C -1.5520 0.0715 -1.0699
C -0.9880 -0.4128 -2.4065

Rotational constants (GHz): 0.521, 0.144, 0.122

CC[C@@H]1Cc2nnoc2[C@H](Cl)[C@H]1COc1cc(O)nnn1, C12H14ClN5O3:

35
C12H14ClN5O3
H -1.9241 -3.7866 -1.4351
O -1.0659 -5.9911 -0.2193
C -0.4406 -4.8130 -0.2382
H 0.1008 -0.3344 0.7576
H 1.9943 0.9925 -0.0347
C 1.3739 1.1036 2.6346
H 1.8898 2.8595 1.5195
N 0.9431 -2.5375 -0.1700
O -0.6637 -1.4955 -1.4465
H -0.1914 0.2981 -2.1972
C -0.5376 2.9760 -1.0460
C -0.2180 -2.5920 -0.8273
H 1.5421 1.6125 3.5823
C -1.5758 2.2357 -0.6008
N 1.3934 -3.6205 0.4386
H 0.5422 0.4167 2.7778
Cl -2.1111 0.9998 1.7351
C -1.4942 0.9119 0.0482
H -2.1566 0.2022 -0.4433
N -2.3341 4.0760 -1.5417
O -2.7193 2.8571 -0.8781
C 0.1483 -0.3111 -1.3612
C 0.8936 2.5961 -0.9417
C -0.9875 -3.7405 -0.9037
C 1.0926 2.1126 1.5300
H 1.4992 3.4608 -0.6710
N 0.7271 -4.7475 0.4171
N -1.0825 4.1039 -1.6213
H 1.1937 -0.5753 -1.5010
H 1.2559 2.2502 -1.9129
C 1.0374 1.4971 0.1286
C -0.0423 0.4049 -0.0285
H 2.2637 0.5151 2.4069
H -0.5142 -6.5888 0.3011
H 0.1675 2.6514 1.7421

Rotational constants (GHz): 0.542, 0.157, 0.148

CC[C@@H]1N[C@@H](Br)C[C@H]([P@@](C)CNC(C)=O)N1, C10H21BrN3OP:

37
C10H21BrN3OP
C -0.1971 -1.0022 2.3813
C -1.5208 -1.4756 2.9220
H -0.6099 3.6847 0.6480
H -0.5603 -2.9691 -1.6989
N -0.2218 0.3342 -0.5483
C 2.1258 0.6871 -1.2217
H 0.5497 2.1189 -1.2559
H -2.5359 -0.6333 -1.4342
C 1.7872 0.0822 -2.5704
H -1.1692 2.1159 1.2533
H 1.9000 1.3273 3.1177
H -0.4040 3.3030 2.3528
H -2.2141 -1.5745 2.0879
H -0.8440 0.7698 -2.4551
H 2.6171 -0.4349 -3.0355
H -1.9556 -1.3065 -2.9437
H -1.9471 -0.7999 3.6602
H 0.0824 -0.4698 -0.0031
H -1.3853 -2.4592 3.3635
H 2.0386 0.0810 1.8890
N 0.1725 0.2483 2.7358
H 2.4846 -0.1295 -0.5864
Br 1.5932 1.6716 -3.8995
H 0.4340 -1.1439 -3.4151
C -1.3783 -2.4448 -1.2085
N 0.6453 -0.7128 -2.5260
C -0.3971 2.8783 1.3483
C 1.3918 0.8723 2.2669
C -1.6805 -1.1222 -1.9016
C 0.8748 1.3033 -0.5980
H 2.9226 1.4196 -1.3329
P 1.2657 2.2051 0.9693
H -0.4668 0.7937 3.2840
H -1.0910 -2.3056 -0.1676
H -2.2557 -3.0899 -1.2335
O 0.4876 -1.7032 1.6459
C -0.5385 -0.1193 -1.8897

Rotational constants (GHz): 0.547, 0.231, 0.185

CC[C@@H]1N[C@@H](N(C)CC(=O)O)[C@@]1(Cl)/N=N/c1ncncc1Cl, C12H16Cl2N6O2:

38
C12H16Cl2N6O2
C 1.4205 -0.2734 0.0597
O -2.2368 -1.7535 -2.2669
H 0.8451 -1.7649 1.5943
C 2.2572 -2.7231 0.2792
H 1.2248 -0.9615 -1.9778
H 2.5738 -2.6534 -0.7634
H 2.5909 -4.8596 0.4093
H -4.2642 -1.5345 -1.2584
N 1.1499 1.7793 1.0072
C -1.6800 0.3257 -1.1387
H -1.6669 5.3194 1.6962
H -1.6197 0.3286 -0.0513
N 0.3142 2.4014 3.1216
H -0.8621 1.4213 -3.3994
C -0.3738 3.6707 1.2348
C -0.3264 0.5042 -3.1553
H -2.1975 1.2395 -1.4376
H 1.5098 -4.2242 1.6488
H 3.1247 -2.4629 0.8876
C -2.5497 -0.8505 -1.5352
H 0.7061 0.6353 -3.4715
N -1.1113 4.2918 3.4077
H -0.1468 -2.6284 -0.8838
H -0.7726 -0.3236 -3.7135
C 0.5417 -0.6507 -1.1839
N -0.3640 0.3140 -1.7138
N 0.0023 -1.7618 -0.3819
C 0.3248 2.6164 1.8153
C -0.4045 3.2561 3.8515
O -3.7676 -0.7595 -0.9672
H -0.4123 3.0840 4.9185
N 0.6704 0.6446 0.8861
C 1.1551 -1.7189 0.5490
C 1.7982 -4.1392 0.6011
Cl -0.3705 3.9290 -0.4631
C -1.0940 4.4896 2.0885
Cl 3.0735 0.2215 -0.2906
H 0.9379 -4.4288 -0.0032

Rotational constants (GHz): 0.300, 0.179, 0.146

CC[C@@H]1N[C@@H](N)OC[C@@H]1C(N)=O, C7H15N3O2:

27
C7H15N3O2
H -2.3689 -0.2336 -1.5136
H 1.2693 -1.8103 0.6901
H -3.0081 0.6417 0.7216
H -0.3032 0.6839 1.4303
C 1.0043 0.8751 -0.2369
H 1.6882 1.4555 0.3831
C 0.9147 -1.0747 1.4177
H 0.4382 -0.0806 -2.5698
H 1.8116 -0.6197 1.8401
H -0.6412 -1.3324 -0.6380
H 0.6960 -2.5247 3.0081
H -0.2205 -1.0408 3.2587
C 1.8971 0.0328 -1.1321
O -0.9486 1.1443 -1.6871
H 0.6311 2.3934 -1.7531
N -2.4766 1.2010 0.0696
C 0.1284 0.0045 0.6919
H 1.9193 -0.9272 -2.9125
H -0.7855 -2.2332 2.0935
N 1.3100 -0.4745 -2.2540
O 3.0507 -0.2170 -0.8323
H -0.3505 2.5408 -0.2823
H -3.1112 1.7858 -0.4559
C -1.7438 0.3339 -0.8212
C 0.1034 -1.7612 2.5067
C 0.0890 1.8375 -0.9905
N -0.9934 -0.6006 -0.0322

Rotational constants (GHz): 1.089, 0.946, 0.605